**Bond lengths and angles of C=CC/C=C\Br, calculated (isolated molecules, atoms numbered as in the SMILES, hydrogens last)**

bond    length (Å)
C1=C2   1.332
C2-C3   1.502
C3-C4   1.497
C4=C5   1.329
C5-Br6  1.888

angle      value (degrees)
C1-C2-C3   124.3
C2-C3-C4   110.9
C3-C4-C5   127.4
C4-C5-Br6  124.1